## Calculated geometry (isolated molecules, Å, at the energy minimum)

28
C11H12O4S
O -1.572 -1.148 1.858
C -0.784 0.803 0.603
H 1.451 -0.693 0.187
C 2.812 0.149 1.615
H 0.272 0.817 -1.289
O -0.562 -0.461 -3.772
H -2.004 -3.077 -1.923
O 0.436 -1.706 -1.864
C 0.736 1.856 2.304
H -0.076 2.518 2.577
H -1.467 1.539 1.033
O -2.032 -0.984 -0.325
H -1.257 -3.244 -3.542
C -1.650 -0.186 -1.428
H 2.099 2.696 3.731
C -1.461 -0.539 0.843
H 3.616 -0.522 1.347
H -2.703 -2.216 -3.340
H -2.540 0.153 -1.954
H 3.953 1.175 3.119
C 1.591 0.051 0.962
C 0.544 0.909 1.304
C -0.744 0.947 -0.921
C -1.796 -2.583 -2.868
C 3.001 1.101 2.613
S -0.717 -1.224 -2.569
C 1.961 1.955 2.957
H -1.106 1.912 -1.261
SMILES: CS(=O)(=O)[C@@H]1C[C@H](c2ccccc2)C(=O)O1